Isomers of C13H23BrN4O (computed, isolated molecules, 298.15 K, machine-learned potential, ±0.013 eV)

isomer: ΔH relative to the lowest isomer listed (eV)
- CO[C@]1(CNc2nc(Br)n[nH]2)CCC[C@H](C(C)C)C1: 0.027
- CO[C@]1(CNc2nc(Br)n[nH]2)CCC[C@@H](C(C)C)C1: 0.000